## Geometry, computed (gas phase, Å, at the energy minimum)

31
C12H14N4O
C -0.038 -1.663 2.506
N -1.189 -1.071 4.370
H 0.323 2.201 -3.133
N -0.706 1.597 -0.681
C -0.738 3.032 -0.905
H -1.090 0.308 2.824
H 2.172 -1.912 -1.098
H 2.936 -1.178 -3.338
N -0.674 -2.311 4.487
C -2.036 1.016 -0.862
H -0.158 0.184 0.837
C 1.687 0.563 -3.375
C 0.591 -1.695 1.171
H 2.024 0.892 -4.348
H -1.385 3.486 -0.156
H 0.264 3.442 -0.797
H -2.414 1.180 -1.879
C 0.728 1.304 -2.688
H -2.001 -0.056 -0.677
C 0.826 -0.270 -0.859
N 0.376 -0.570 0.430
C -0.804 -0.674 3.165
C 0.019 -2.707 3.405
O 1.229 -2.662 0.786
C 1.774 -1.020 -1.552
C 0.284 0.895 -1.437
H -0.839 -2.825 5.332
C 2.195 -0.596 -2.809
H -2.727 1.473 -0.155
H 0.495 -3.668 3.329
H -1.127 3.304 -1.894
SMILES: CN(C)c1ccccc1NC(=O)c1cn[nH]c1

43
C15H24N2O2
H 3.986 1.711 1.019
H -3.634 -2.332 1.059
H 3.880 0.546 -3.497
H -2.584 -2.299 -1.330
N 2.004 0.984 0.700
C -2.381 -0.665 1.531
C -1.605 -2.807 0.523
C 2.942 2.049 1.008
C 0.857 -0.582 -2.452
C 3.048 0.342 -2.839
O -0.094 -0.347 -0.225
C -1.444 -0.618 -0.704
C -2.588 1.371 0.181
H 1.863 0.335 2.678
H -1.803 -3.873 0.407
H -3.585 1.551 0.596
H 3.970 1.287 -1.152
H -2.576 -2.597 2.446
H 0.252 1.872 0.483
H -1.432 -0.480 2.053
H -0.840 -2.530 -1.476
H 1.354 -0.853 1.470
O -0.413 2.541 0.254
H -2.114 3.226 1.090
C -1.612 2.267 0.942
N -2.391 -0.073 0.200
C 0.904 -0.168 -1.126
C 2.042 0.512 -0.641
H -0.012 -1.095 -2.835
H 1.875 -0.648 -4.336
H 3.085 -0.530 1.722
H -0.607 -2.711 0.959
C 1.929 -0.324 -3.306
H -1.557 -0.110 -1.664
C -1.625 -2.124 -0.839
H 2.833 2.854 0.284
H -3.169 -0.181 2.110
C 2.084 -0.082 1.696
C -2.627 -2.162 1.447
H 2.701 2.437 1.996
H -2.604 1.697 -0.860
H -1.413 1.853 1.936
C 3.099 0.756 -1.508
SMILES: CN(C)c1ccccc1O[C@H]1CCCCN1CCO

40
C12H18ClN7O2
N -3.194 -1.505 1.845
N 1.318 0.901 0.118
C -2.121 0.773 1.635
C -0.692 1.272 1.487
C -4.722 -1.888 -0.039
H -5.754 -1.703 -0.334
H -2.672 0.943 0.709
H 5.679 2.073 -0.853
H -4.232 -1.430 -1.935
C 2.160 1.593 0.977
O -0.655 0.081 -0.596
C 3.411 1.579 0.451
C 3.357 0.847 -0.791
N -1.561 -2.662 2.511
N -3.854 -1.245 -1.014
C 5.382 1.642 -1.805
H -4.605 -0.164 1.229
N -2.800 -2.750 2.186
N 4.453 0.546 -1.593
H -4.550 -2.964 0.033
C 2.060 0.454 -0.978
H 1.799 2.025 1.892
C -2.137 -0.681 1.957
H 1.578 -0.113 -1.749
C -4.507 -1.241 1.319
C 4.115 -0.149 -2.816
H -0.685 2.359 1.391
H -0.110 1.009 2.368
N -1.110 -1.383 2.376
O -2.599 -1.931 -1.010
Cl -5.750 -1.785 2.470
H 3.580 -1.067 -2.579
H 5.032 -0.409 -3.341
H 4.951 2.437 -2.428
H -2.619 1.329 2.431
H -1.952 -1.219 -0.908
H 6.273 1.259 -2.296
H 4.281 2.020 0.905
C -0.035 0.686 0.257
H 3.488 0.460 -3.483
SMILES: CN(C)c1ccn(C(=O)CCc2nnnn2[C@H](Cl)CNO)c1

23
C8H9F3N2O
O 3.226 0.115 2.800
C -2.341 -0.083 -0.597
H -2.268 -0.819 0.195
C -1.134 1.105 -2.296
C 0.028 0.294 -0.369
H -0.182 1.181 -2.815
C 0.526 -0.610 0.545
H -3.052 -0.447 -1.337
H -1.890 0.784 -3.009
F -0.384 -2.241 1.987
N -1.047 0.113 -1.241
H -2.723 0.854 -0.173
H 0.729 2.378 -0.838
F -0.645 -2.505 -0.134
F 1.287 -2.811 0.765
C 0.842 1.475 -0.266
N 1.595 -0.003 1.212
C 1.777 1.260 0.698
C 2.329 -0.502 2.290
H 2.004 -1.491 2.621
H -1.419 2.098 -1.922
C 0.190 -2.033 0.784
H 2.552 1.887 1.100
SMILES: CN(C)c1ccn(C=O)c1C(F)(F)F

23
C8H11N3O
C -2.193 1.102 0.437
C -0.494 -0.599 0.127
C 1.333 -2.163 0.007
H -1.702 1.621 1.267
H -3.646 -0.857 1.130
H -2.268 -1.451 2.073
H 0.159 1.405 -0.416
H 1.714 -3.170 0.125
N -1.812 -0.292 0.352
N 2.217 -1.250 -0.402
C 0.430 0.370 -0.285
H -1.948 1.623 -0.486
H -3.269 1.162 0.577
H -2.683 -2.192 0.518
C -2.636 -1.250 1.061
H 3.759 0.618 -1.146
C 0.002 -1.906 0.285
H 3.188 3.827 -1.640
C 2.749 0.977 -0.974
C 1.745 -0.004 -0.537
H -0.627 -2.716 0.618
N 2.434 2.202 -1.140
O 3.547 2.942 -1.551
SMILES: CN(C)c1ccnc(/C=N/O)c1

35
C13H15N5OS
C -4.249 2.114 -1.504
N 2.916 0.939 -0.381
H 4.853 0.761 0.268
C 2.340 -1.257 1.303
C -3.215 3.074 -1.123
H 0.693 -3.725 2.781
C -4.226 0.738 -1.484
N -5.386 0.148 -1.887
H 0.605 -3.405 1.041
H 1.198 1.835 -1.624
S -5.797 2.570 -2.038
C -0.568 0.883 -1.243
N 0.768 1.094 -1.095
C 0.758 -2.950 2.024
H -3.552 3.949 -0.583
C 3.641 -0.730 1.196
N 2.050 -2.302 2.134
C -1.254 1.870 -2.180
H -0.046 -2.239 2.200
H 2.720 -3.810 3.382
H -1.993 1.310 -2.749
H 3.761 -2.395 3.342
H 0.321 -0.999 0.515
H -3.395 0.133 -1.155
N -6.314 0.976 -2.216
H 4.471 -1.145 1.745
C 1.691 0.420 -0.278
C 3.137 -3.047 2.732
H -0.531 2.297 -2.876
C 1.339 -0.657 0.520
O -1.196 0.010 -0.671
H -1.258 3.756 -1.036
H 3.771 -3.533 1.984
C 3.857 0.347 0.358
C -1.909 2.971 -1.401
SMILES: CN(C)c1ccnc(NC(=O)C/C=C\c2cnns2)c1